# Proton affinities (computed, isolated molecules, 298.15 K, ±0.4 kcal/mol)

## O=C(O)C(O)Cl

ion formed: atom; proton affinity (kcal/mol)
- OC(=[OH+])C(O)Cl: O; 183.8
- O=C(O)C([OH2+])Cl: O; 174.5
- O=C([OH2+])C(O)Cl: O; 163.6

## OB(O)C(O)Cl

- OB(O)C([OH2+])Cl: O; 182.2
- OB([OH2+])C(O)Cl: O; 178.4